# Computed electron affinities of radicals (isolated molecules, 298.15 K, machine-learned potential, ±0.03 eV)

| radical | anion | electron affinity (eV) |
| --- | --- | --- |
| N#C[CH]C(O)C(O)c1ccc(F)cc1 | N#C[CH-]C(O)C(O)c1ccc(F)cc1 | 2.445 |
| N#CCC([O])C(O)c1ccc(F)cc1 | N#CCC([O-])C(O)c1ccc(F)cc1 | 3.435 |
| N#CCC(O)C([O])c1ccc(F)cc1 | N#CCC(O)C([O-])c1ccc(F)cc1 | 3.366 |
| [CH2]C(=O)C(C)CCC1CC1 | [CH2-]C(=O)C(C)CCC1CC1 | 1.975 |
| C[C](CCC1CC1)C(C)=O | CC(=O)[C-](C)CCC1CC1 | 1.487 |